# Calculated enthalpies of isomers (isolated molecules, 298.15 K)

## C9H13Cl (±0.8 kJ/mol)

isomer,relative enthalpy (kJ/mol)
CC(C)/C=C/C=C/C=C\Cl,0.0
CC(C)/C=C/C=C/C=C/Cl,2.2
CC(C)/C=C/C=C\C=C/Cl,6.4
CC(C)/C=C/C=C\C=C\Cl,7.8

## C11H18O4S (±1.1 kJ/mol)

isomer,relative enthalpy (kJ/mol)
CC(=O)[C@@]1(C)CS[C@@H](C)[C@]1(C=O)OCCO,0.0
CC(=O)[C@@]1(C)CS[C@@H](C)[C@@]1(C=O)OCCO,1.8
CC(=O)[C@@]1(C)CS[C@H](C)[C@@]1(C=O)OCCO,2.2
CC(=O)[C@@]1(C)CS[C@H](C)[C@]1(C=O)OCCO,3.7

## C11H21NO2 (±1 kJ/mol)

isomer,relative enthalpy (kJ/mol)
C1CCO[C@@H](CN[C@@H]2CCOC2)CC1,0.0
C1CCO[C@@H](CN[C@H]2CCOC2)CC1,3.1

## C13H23N3O4S (±1.3 kJ/mol)

isomer,relative enthalpy (kJ/mol)
CN[C@@H](CO)N(C)[C@@]1(/C=N/O)[C@H](C=O)CSC[C@H]1C(C)=O,0.0
CN[C@@H](CO)N(C)[C@@]1(/C=N/O)[C@H](C=O)CSC[C@@H]1C(C)=O,3.0
CN[C@@H](CO)N(C)[C@@]1(/C=N\O)[C@H](C=O)CSC[C@H]1C(C)=O,11.9

## C13H25N3O3 (±1.2 kJ/mol)

isomer,relative enthalpy (kJ/mol)
CC[C@@]12NCNC[C@]1(OC)CC[C@@](C)(C(=O)O)CN2,0.0
CC[C@@]12NCNC[C@]1(OC)CC[C@](C)(C(=O)O)CN2,7.2
CC[C@@]12NCNC[C@@]1(OC)CC[C@](C)(C(=O)O)CN2,16.7
CC[C@@]12NCNC[C@@]1(OC)CC[C@@](C)(C(=O)O)CN2,17.6

## C17H17ClN2O2 (±1.3 kJ/mol)

isomer,relative enthalpy (kJ/mol)
O=C(Oc1ccc(Cl)[nH]1)c1ccc2c(c1)[C@@H]1CCC[C@@H]1CN2,0.0
O=C(Oc1ccc(Cl)[nH]1)c1ccc2c(c1)[C@@H]1CCC[C@H]1CN2,8.6

## C7H17N3 (±1.9 kJ/mol)

isomer,relative enthalpy (kJ/mol)
NC[C@@H]1CCC[C@H](CN)N1,0.0
NC[C@@H](N)[C@H]1CCCNC1,14.2
NCC1CCN(CN)CC1,22.1
CN(C)[C@@H]1CCC[C@H](N)N1,27.6
CN[C@@]1(CN)CCCNC1,40.2
NCNNC1CCCCC1,80.9
CNC1(NN)CCCCC1,82.4
CN[C@H]1[C@@H](NN)CC[C@@H]1C,113.8

## C14H16O2 (±1.1 kJ/mol)

isomer,relative enthalpy (kJ/mol)
O=C[C@@H]1CC[C@@H](C=O)[C@H](c2ccccc2)C1,0.0
O=C[C@@H]1CC[C@H](C=O)[C@H](c2ccccc2)C1,4.7
O=C[C@@H]1CC[C@H](C=O)[C@@H](c2ccccc2)C1,10.1
O=C[C@@H]1CC[C@@H](C=O)[C@@H](c2ccccc2)C1,11.3